# Geometry and vibrations of O=C(/C=C(/O)Cl)CC(F)(F)F, C5H4ClF3O2 (calculated, gas phase, Å, at the energy minimum)

15
O=C(/C=C(/O)Cl)CC(F)(F)F
O -0.8689 -1.8126 -0.1499
C -0.2983 -0.7990 0.1975
C -0.8619 0.5500 0.1203
C -2.0649 0.8688 -0.3831
O -2.4792 2.1431 -0.3926
Cl -3.1805 -0.2429 -1.0492
C 1.1055 -0.8945 0.7875
C 2.1773 -0.4038 -0.1519
F 3.3927 -0.6157 0.3642
F 2.0769 0.9113 -0.3922
F 2.1278 -1.0256 -1.3311
H -0.2729 1.3794 0.4829
H -3.3465 2.1892 -0.8064
H 1.3085 -1.9397 1.0022
H 1.1844 -0.3079 1.7019

Frequencies (harmonic, cm-1): 26, 31, 69, 118, 163, 186, 251, 336, 356, 372, 401, 458, 529, 542, 565, 594, 659, 702, 770, 833, 870, 937, 966, 1065, 1179, 1184, 1220, 1270, 1291, 1315, 1370, 1414, 1472, 1667, 1753, 3084, 3159, 3210, 3814
Zero-point energy: 240 kJ/mol
Entropy at 298.15 K (vibrations below 60 cm^-1 counted as 60): 437.5 J/(mol K)
Rotational constants (GHz): 2.013, 0.462, 0.415